# Calculated isomers (isolated molecules, 298.15 K, machine-learned potential, ±0.3 kcal/mol)

## C7H11NO3

isomer	relative enthalpy (kcal/mol)
COC(=O)/C=C/[C@H](C=O)CN	0.0
COC(=O)/C=C\[C@H](C=O)CN	0.3

## C17H25ClN4OSi

isomer	relative enthalpy (kcal/mol)
C=C[C@H]1CC[C@H]([Si](C)(C)C)[C@@H](CCl)[C@@H]1COc1nnncc1C#N	0.0
C=C[C@H]1CC[C@H]([Si](C)(C)C)[C@H](CCl)[C@@H]1COc1nnncc1C#N	0.1
C=C[C@H]1CC[C@H]([Si](C)(C)C)[C@H](CCl)[C@H]1COc1nnncc1C#N	1.2
C=C[C@H]1CC[C@@H]([Si](C)(C)C)[C@H](CCl)[C@H]1COc1nnncc1C#N	1.2

## C4H9N3O2

isomer	relative enthalpy (kcal/mol)
CC(=O)NC/C(N)=N/O	0.0
CC(=O)N/C(CN)=N\O	8.0
NC/C(CC(N)=O)=N\O	8.2
CN(C)[C@H]1N[C@@H]1[N+](=O)[O-]	82.3
CN(C)[C@H]1CN1[N+](=O)[O-]	97.5

## C8H11F3O3

isomer	relative enthalpy (kcal/mol)
O=C(O)[C@H]1CCC[C@H](OC(F)(F)F)C1	0.0
O=C(O)[C@H]1CCC[C@@H](OC(F)(F)F)C1	0.3